Computed acidities of Cc1ncc(OC(=O)c2ncnc(C(F)(F)F)c2[N+](=O)[O-])cc1O (isolated molecules, 298.15 K, from a machine-learned potential, ±0.8 kcal/mol)

| ion formed | atom | deprotonation enthalpy (kcal/mol) |
| --- | --- | --- |
| Cc1ncc(OC(=O)c2ncnc(C(F)(F)F)c2[N+](=O)[O-])cc1[O-] | O | 327.6 |